## Computed electron affinities of radicals (isolated molecules, 298.15 K, from a machine-learned potential, ±0.5 kcal/mol)

| radical | anion | electron affinity (kcal/mol) |
| --- | --- | --- |
| [CH2]S(=O)c1ccccc1 | [CH2-]S(=O)c1ccccc1 | 46.1 |